**Bond dissociation enthalpies, computed (gas phase, 298.15 K, ±1.9 kJ/mol)**

CS(=O)(=O)C[N+](=O)[O-]:

| bond | radicals formed | bond dissociation enthalpy (kJ/mol) |
| --- | --- | --- |
| C-S | [CH3] + O=[N+]([O-])C[S](=O)=O | 312.4 |
| C-S | C[S](=O)=O + [CH2][N+](=O)[O-] | 267.1 |
| C-H | [CH2]S(=O)(=O)C[N+](=O)[O-] + [H] | 439.8 |
| C-H | CS(=O)(=O)[CH][N+](=O)[O-] + [H] | 429.2 |
| C-N | [CH2]S(C)(=O)=O + O=[N+][O-] | 232.9 |

C[N+](=O)[O-]:

| bond | radicals formed | bond dissociation enthalpy (kJ/mol) |
| --- | --- | --- |
| C-H | [CH2][N+](=O)[O-] + [H] | 422.7 |
| C-N | [CH3] + O=[N+][O-] | 253.2 |

Cc1ccc(C[N+](=O)[O-])cc1:

| bond | radicals formed | bond dissociation enthalpy (kJ/mol) |
| --- | --- | --- |
| C-C | [CH3] + O=[N+]([O-])Cc1cc[c]cc1 | 434.3 |
| C-C | Cc1cc[c]cc1 + [CH2][N+](=O)[O-] | 431.3 |
| C-H | [CH2]c1ccc(C[N+](=O)[O-])cc1 + [H] | 375.1 |
| C-H | Cc1[c]cc(C[N+](=O)[O-])cc1 + [H] | 472.5 |
| C-H | Cc1c[c]c(C[N+](=O)[O-])cc1 + [H] | 473.9 |
| C-H | Cc1ccc([CH][N+](=O)[O-])cc1 + [H] | 365.7 |
| C-N | [CH2]c1ccc(C)cc1 + O=[N+][O-] | 203.3 |